Computed proton affinities (isolated molecules, 298.15 K, ±0.02 eV)

ON=Cc1c[nH]nn1:

ion formed: atom | proton affinity (eV)
ON=Cc1c[nH]n[nH+]1: N | 9.297
O[NH+]=Cc1c[nH]nn1: N | 9.164
ON=Cc1c[nH][nH+]n1: N | 8.677

COC(C)C(=O)O:

COC(C)C(O)=[OH+]: O | 8.621
C[OH+]C(C)C(=O)O: O | 8.553
COC(C)C(=O)[OH2+]: O | 7.771

CC(=O)NC1COCO1:

CC(=[OH+])NC1COCO1: O | 9.188